Calculated bond strengths (isolated molecules, 298.15 K, ±0.4 kcal/mol):

dimethylphosphinocyclopropane, CP(C)C1CC1

bond: radicals formed | bond dissociation enthalpy (kcal/mol)
C-P: methyl radical, [CH3] + C[P]C1CC1 | 74.7
C-P: C[P]C + [CH]1CC1 | 83.0
C-H: [CH2]P(C)C1CC1 + hydrogen atom, [H] | 97.6
C-H: CP(C)[C]1CC1 + hydrogen atom, [H] | 101.2
C-H: CP(C)C1[CH]C1 + hydrogen atom, [H] | 108.5

CP(C)C1CC1S

C-P: methyl radical, [CH3] + C[P]C1CC1S | 74.7
C-P: C[P]C + SC1[CH]C1 | 82.8
C-S: CP(C)C1[CH]C1 + sulfanyl radical, [SH] | 83.4
C-H: [CH2]P(C)C1CC1S + hydrogen atom, [H] | 97.7
C-H: CP(C)[C]1CC1S + hydrogen atom, [H] | 100.9
C-H: CP(C)C1[CH]C1S + hydrogen atom, [H] | 108.3
C-H: CP(C)C1C[C]1S + hydrogen atom, [H] | 101.0
S-H: CP(C)C1CC1[S] + hydrogen atom, [H] | 83.1

CP(C)C1CC1[SiH3]

C-P: methyl radical, [CH3] + C[P]C1CC1[SiH3] | 74.8
C-P: C[P]C + [SiH3]C1[CH]C1 | 82.7
C-Si: CP(C)C1[CH]C1 + [SiH3] | 95.5
C-H: [CH2]P(C)C1CC1[SiH3] + hydrogen atom, [H] | 97.7
C-H: CP(C)[C]1CC1[SiH3] + hydrogen atom, [H] | 100.3
C-H: CP(C)C1[CH]C1[SiH3] + hydrogen atom, [H] | 108.1
C-H: CP(C)C1C[C]1[SiH3] + hydrogen atom, [H] | 102.4
Si-H: CP(C)C1CC1[SiH2] + hydrogen atom, [H] | 92.0